Calculated isomers of C9H12N2O (isolated molecules, 298.15 K, ±0.2 kcal/mol):

isomer	enthalpy above the lowest of these (kcal/mol)
NC/C=C\[C@H](O)c1ccncc1	0.0
NC/C=C/[C@H](O)c1ccncc1	0.7